Calculated tautomers (isolated molecules, 298.15 K, ±0.3 kcal/mol)

tautomer A,tautomer B,ΔH (A to B) (kcal/mol),ΔG (A to B) (kcal/mol),B at equilibrium (%)
NCc1nn[nH]n1,NCc1nnn[nH]1,-0.9,-0.6,74
CC#CC(C)=O,C=C(O)C#CC,10.2,10.7,<1
C=CC(O)C(N)=O,C=CC(O)C(=N)O,14.2,14.6,<1
C=CC(O)C(N)=O,C=CC(=O)C(N)O,12.9,12.8,<1
C=CC(O)C(N)=O,C=CC(O)=C(N)O,18.8,18.7,<1
NCC(O)CC(N)=O,N=C(O)CC(O)CN,13.0,12.9,<1
NCC(O)CC(N)=O,NCC(O)C=C(N)O,20.0,20.3,<1
O=CC(=O)CCO,O=CC(O)=CCO,2.4,2.4,2
C=Cc1nnn[nH]1,C=Cc1nn[nH]n1,-2.1,-1.9,96
C=Cc1nnn[nH]1,CC=C1N=NN=N1,19.4,19.0,<1
NCOCC(N)=O,NCOC=C(N)O,24.4,24.9,<1
NCOCC(N)=O,N=C(O)COCN,12.1,12.6,<1
CC(=O)OCCCCS,C=C(O)OCCCCS,26.2,26.0,<1
CC(=O)N(C)CBr,C=C(O)N(C)CBr,21.7,22.3,<1
O=[N+]([O-])CC1CCCC1,[O-][N+](O)=CC1CCCC1,11.8,12.6,<1
COC(=O)CCC(C)S,COC(O)=CCC(C)S,25.7,25.4,<1